Tautomeric equilibria (computed, gas phase, 298.15 K, ±0.5 kcal/mol)

tautomer A	tautomer B	ΔH (A to B) (kcal/mol)	ΔG (A to B) (kcal/mol)
C=COCC=CC(N)=O	C=COCC=CC(=N)O	11.0	12.2
C=COCC=CCC(=O)O	C=COCC=CC=C(O)O	20.8	21.5
C=COCC=CCC(C)=O	C=COCC=CCC(=C)O	11.8	12.5
C=COCC=CCC(C)=O	C=COCC=CC=C(C)O	6.0	6.6
C=COCC=CCC(C)=O	C=COCCC=CC(C)=O	-3.0	-2.3
C=COCC=CCC(C)=O	C=COCCC=CC(=C)O	7.5	8.5
C=COCC=CN	C=COCCC=N	-1.9	-1.9
C=COCC=CNC(C)=O	C=COCC=CN=C(C)O	14.5	15.2
C=COCC=CNC(C)=O	C=COCC=CNC(=C)O	25.1	25.0
C=COCC=CNC(C)=O	C=COCCC=NC(=C)O	22.6	23.1
C=COCC=CNC(C)=O	C=COCCC=NC(C)=O	7.1	7.0
C=COCC=C[N+](=O)[O-]	C=COCC=C=[N+]([O-])O	39.0	38.2